Enthalpies of isomers (computed, isolated molecules, 298.15 K)

**C10H12N4O2 (±1.1 kJ/mol)**

isomer: relative enthalpy (kJ/mol)
CC#C[C@@](O)(/C=N/O)c1nnc(C)nc1C: 0
CC#C[C@@](O)(/C=N\O)c1nnc(C)nc1C: 11

**C8H13NO2 (±2 kJ/mol)**

CC(=O)NC(=O)C1CCCC1: 0
CC(=O)[C@@H]1CCC(=O)[C@H](N)C1: 74
CC(=O)NC1=C[C@@H](CCO)C1: 186
C=C[C@@H](COC)N/C=C\C=O: 257
COC(C#N)(CC1CC1)OC: 286
C[N+](C)([O-])CCc1ccco1: 385

**C8H5NO2 (±2 kJ/mol)**

N#Cc1ccccc1C(=O)O: 0
C#Cc1cncc(C(=O)O)c1: 148
C#Cc1cc(CO)oc1C#N: 309
C#Cc1ccccc1[N+](=O)[O-]: 462

**C9H11NO2S (±1 kJ/mol)**

C=C[C@@H](CC(=O)O)S/C=C\CC#N: 0
C=C[C@@H](CC(=O)O)S/C=C/CC#N: 0